Enthalpies of isomers (calculated, gas phase, 298.15 K)

C3H8OSi (±0.6 kJ/mol)

| isomer | relative enthalpy (kJ/mol) |
| --- | --- |
| CO/C=C/[SiH3] | 0.0 |
| CO/C=C\[SiH3] | 11.3 |

C8H10N2O (±2 kJ/mol)

| isomer | relative enthalpy (kJ/mol) |
| --- | --- |
| CCc1cccc(C(N)=O)n1 | 0.0 |
| CC(=O)Cc1nccc(C)n1 | 73.0 |
| CC(=O)c1cc(CN)ccn1 | 91.5 |
| CN(C=O)Cc1ccncc1 | 95.1 |
| CC(=O)c1ccnc(CN)c1 | 96.0 |
| CC(=O)c1cccnc1CN | 103.0 |
| CC(C)c1ccnc(C=O)n1 | 113.8 |
| C=C[C@H]1CCN(C#N)C(=O)C1 | 162.9 |
| COc1ccnc(C2CC2)n1 | 170.4 |
| CC(=O)NC1=C[C@H](CC#N)C1 | 180.7 |
| C=CCCOc1cnccn1 | 197.1 |
| CC#CCNC(=O)CCC#N | 222.7 |

C11H18O3 (±1 kJ/mol)

| isomer | relative enthalpy (kJ/mol) |
| --- | --- |
| CC(=O)CCOC(=O)/C=C/C(C)(C)C | 0.0 |
| CC(=O)CCOC(=O)/C=C\C(C)(C)C | 22.3 |

C12H15NO2 (±1 kJ/mol)

| isomer | relative enthalpy (kJ/mol) |
| --- | --- |
| COC(=O)c1cccc(/C=C/N(C)C)c1 | 0.0 |
| COC(=O)c1cccc(/C=C\N(C)C)c1 | 18.9 |

C5H8ClNO (±0.8 kJ/mol)

| isomer | relative enthalpy (kJ/mol) |
| --- | --- |
| ClC/C=N/C[C@H]1CO1 | 0.0 |
| ClC/C=N\C[C@H]1CO1 | 11.3 |

C6H13NO2 (±0.8 kJ/mol)

| isomer | relative enthalpy (kJ/mol) |
| --- | --- |
| NC[C@H]1CO[C@@H](CO)C1 | 0.0 |
| NC[C@H]1CO[C@H](CO)C1 | 0.3 |

C6H12O2 (±1.5 kJ/mol)

| isomer | relative enthalpy (kJ/mol) |
| --- | --- |
| CC[C@H](C)C(=O)OC | 0.0 |
| CCC(O)(O)C1CC1 | 85.7 |
| COCCCCC=O | 111.2 |
| C=CCCOCCO | 157.7 |

C10H13F2N5O2 (±3 kJ/mol)

| isomer | relative enthalpy (kJ/mol) |
| --- | --- |
| O=C(CNC(=O)[C@]1(C(F)F)CNCN1)c1cnc[nH]1 | 0.0 |
| C[C@]1(/N=N/c2nnno2)C[C@@H]2CC(F)(F)OC[C@@H]2C1 | 317.0 |